Calculated weakest bonds of unstable molecules (isolated molecules, 298.15 K, ±2 kJ/mol)

molecule                   weakest bond  bond dissociation enthalpy (kJ/mol)
C#CCC(=O)OO[N+](=O)[O-]    N-O           118.0
C#CCCC(=O)OOC              O-O           155.8
O=C(O)CC(=O)O[N+](=O)[O-]  N-O           138.0
COOCP(C)C                  O-O           129.7
CC(C)CC=CCOO               O-O           188.0